**Bond lengths and angles, calculated (gas phase, atoms numbered as in the SMILES, hydrogens last)**

NNc1cn[nH]c1CCO:

bond,length (Å)
N1-N2,1.437
N2-C3,1.418
C3:C4,1.410
C4:N5,1.328
N5:N6,1.342
N6:C7,1.354
C7-C8,1.494
C8-C9,1.527
C9-O10,1.410
C7:C3,1.386

angle,value (degrees)
N1-N2-C3,115.1
N2-C3-C4,128.4
N2-C3-C7,126.3
C4-C3-C7,105.3
C3-C4-N5,111.6
C4-N5-N6,103.9
N5-N6-C7,114.4
N6-C7-C8,122.0
N6-C7-C3,104.7
C8-C7-C3,133.2
C7-C8-C9,113.8
C8-C9-O10,112.8

C=Cc1cnnnc1OCC:

bond,length (Å)
C1=C2,1.338
C2-C3,1.459
C3:C4,1.381
C4:N5,1.341
N5:N6,1.309
N6:N7,1.330
N7:C8,1.325
C8-O9,1.331
O9-C10,1.443
C10-C11,1.506
C8:C3,1.406

angle,value (degrees)
C1-C2-C3,127.7
C2-C3-C4,120.1
C2-C3-C8,127.6
C4-C3-C8,112.4
C3-C4-N5,124.5
C4-N5-N6,119.0
N5-N6-N7,121.1
N6-N7-C8,120.7
N7-C8-O9,118.5
N7-C8-C3,122.4
O9-C8-C3,119.1
C8-O9-C10,117.2
O9-C10-C11,106.4

C1=C(c2ccccc2)C1:

bond,length (Å)
C1=C2,1.299
C2-C3,1.443
C3:C4,1.396
C4:C5,1.390
C5:C6,1.390
C6:C7,1.394
C7:C8,1.386
C2-C9,1.503
C9-C1,1.507
C8:C3,1.400

angle,value (degrees)
C2-C1-C9,64.3
C1-C2-C3,151.7
C1-C2-C9,64.6
C3-C2-C9,143.7
C2-C3-C4,119.9
C2-C3-C8,120.8
C4-C3-C8,119.3
C3-C4-C5,120.3
C4-C5-C6,120.0
C5-C6-C7,119.9
C6-C7-C8,120.1
C7-C8-C3,120.2
C2-C9-C1,51.1

C=CO[C@H](/C=C/C(C)=O)c1cccs1:

bond,length (Å)
C1=C2,1.332
C2-O3,1.361
O3-C4,1.423
C4-C5,1.498
C5=C6,1.335
C6-C7,1.481
C7-C8,1.507
C7=O9,1.216
C4-C10,1.502
C10:C11,1.367
C11:C12,1.422
C12:C13,1.365
C13:S14,1.712
S14:C10,1.718

angle,value (degrees)
C1-C2-O3,128.1
C2-O3-C4,117.0
O3-C4-C5,105.7
O3-C4-C10,111.8
C5-C4-C10,110.7
C4-C5-C6,123.4
C5-C6-C7,124.2
C6-C7-C8,119.0
C6-C7-O9,119.5
C8-C7-O9,121.5
C4-C10-C11,127.7
C4-C10-S14,120.8
C11-C10-S14,111.4
C10-C11-C12,112.7

NC(=O)[C@H]1CCC[C@H]2[C@@H](CC[C@H]3CCOC[C@H]32)C1:

bond,length (Å)
N1-C2,1.361
C2=O3,1.216
C2-C4,1.521
C4-C5,1.530
C5-C6,1.528
C6-C7,1.530
C7-C8,1.532
C8-C9,1.534
C9-C10,1.529
C10-C11,1.522
C11-C12,1.527
C12-C13,1.529
C13-C14,1.519
C14-O15,1.416
O15-C16,1.417
C16-C17,1.526
C9-C18,1.530
C18-C4,1.539
C17-C8,1.538
C17-C12,1.535

angle,value (degrees)
N1-C2-O3,121.9
N1-C2-C4,115.2
O3-C2-C4,122.8
C2-C4-C5,109.3
C2-C4-C18,108.1
C5-C4-C18,114.5
C4-C5-C6,115.2
C5-C6-C7,115.3
C6-C7-C8,113.5
C7-C8-C9,115.0
C7-C8-C17,111.3
C9-C8-C17,111.8
C8-C9-C10,109.4
C8-C9-C18,114.4

NC(=O)[C@H]1CCC[C@H]2[C@@H](CC[C@@H]3CCOC[C@@H]32)C1:

bond,length (Å)
N1-C2,1.361
C2=O3,1.217
C2-C4,1.519
C4-C5,1.529
C5-C6,1.528
C6-C7,1.532
C7-C8,1.540
C8-C9,1.531
C9-C10,1.525
C10-C11,1.522
C11-C12,1.526
C12-C13,1.526
C13-C14,1.535
C14-O15,1.420
O15-C16,1.413
C16-C17,1.544
C9-C18,1.532
C18-C4,1.534
C17-C8,1.536
C17-C12,1.542

angle,value (degrees)
N1-C2-O3,122.0
N1-C2-C4,115.8
O3-C2-C4,122.3
C2-C4-C5,108.5
C2-C4-C18,108.3
C5-C4-C18,114.8
C4-C5-C6,116.2
C5-C6-C7,113.0
C6-C7-C8,116.1
C7-C8-C9,113.3
C7-C8-C17,111.9
C9-C8-C17,110.8
C8-C9-C10,109.0
C8-C9-C18,113.3